# Isomers, computed (gas phase, 298.15 K, from a machine-learned potential, ±0.2 kcal/mol)

## C9H17P

| isomer | enthalpy above the lowest of these (kcal/mol) |
| --- | --- |
| C=CC[C@@H]1CC[C@@H]1P(C)C | 1.2 |
| C=CC[C@@H]1CC[C@H]1P(C)C | 0.0 |

## C13H14

| isomer | enthalpy above the lowest of these (kcal/mol) |
| --- | --- |
| C#CCC/C=C/Cc1ccccc1 | 0.0 |
| C#CCC/C=C\Cc1ccccc1 | 1.3 |